## Computed enthalpies of homolysis of FC(F)(F)Oc1ccc2ccncc2c1 (gas phase, 298.15 K, ±3 kJ/mol)

bond	radicals formed	enthalpy of homolysis (kJ/mol)
C-F	fluorine atom ([F]) + F[C](F)Oc1ccc2ccncc2c1	531.2
C-H	FC(F)(F)Oc1[c]c2cnccc2cc1 + hydrogen atom ([H])	480.8
C-H	FC(F)(F)Oc1[c]cc2ccncc2c1 + hydrogen atom ([H])	479.0
C-H	FC(F)(F)Oc1c[c]c2ccncc2c1 + hydrogen atom ([H])	477.0
C-H	FC(F)(F)Oc1ccc2[c]cncc2c1 + hydrogen atom ([H])	475.8
C-O	[O]C(F)(F)F + [c]1ccc2ccncc2c1	460.9
C-H	FC(F)(F)Oc1ccc2c[c]ncc2c1 + hydrogen atom ([H])	456.5
C-H	FC(F)(F)Oc1ccc2ccn[c]c2c1 + hydrogen atom ([H])	444.7
C-O	F[C](F)F + [O]c1ccc2ccncc2c1	332.5